**Electron affinities of radicals, calculated (isolated molecules, 298.15 K, machine-learned potential, ±0.5 kcal/mol)**

radical: anion, electron affinity (kcal/mol)
C=CS(=O)(=O)[CH]C[Si](C)(C)C: C=CS(=O)(=O)[CH-]C[Si](C)(C)C, 46.8
[CH2]S(=O)CCS(=O)(=O)C=C: C=CS(=O)(=O)CCS([CH2-])=O, 50.5
C=CS(=O)(=O)[CH]C[SiH3]: C=CS(=O)(=O)[CH-]C[SiH3], 50.8
C=CS(=O)(=O)C[CH]S(C)=O: C=CS(=O)(=O)C[CH-]S(C)=O, 54.6
C=CS(=O)(=O)[CH]CS: C=CS(=O)(=O)[CH-]CS, 57.4
C=CS(=O)(=O)CC[S]: C=CS(=O)(=O)CC[S-], 62.0
[CH2]S(=O)(=O)CCS(=O)(=O)C=C: C=CS(=O)(=O)CCS([CH2-])(=O)=O, 62.6
C=CS(=O)(=O)[CH]CS(C)=O: C=CS(=O)(=O)[CH-]CS(C)=O, 63.4
C=CS(=O)(=O)C[CH]S(C)(=O)=O: C=CS(=O)(=O)C[CH-]S(C)(=O)=O, 63.9
C=CS(=O)(=O)[CH]CS(C)(=O)=O: C=CS(=O)(=O)[CH-]CS(C)(=O)=O, 67.3
C=CS(=O)(=O)[CH]C[N+](=O)[O-]: C=CS(=O)(=O)[CH-]C[N+](=O)[O-], 69.9